# Heats of reaction, computed (gas phase, 298.15 K, machine-learned potential, ±0.7 kcal/mol)

reaction: ΔH (kcal/mol), ΔG (kcal/mol), log10 K
- COCCCCCC(=O)OC + O → CO + COCCCCCC(=O)O: 4.7, 3.8, -2.8
- COCCCCCC(=O)OC + ClCl → COC(=O)CCCCCOCCl + Cl: -32.8, -32.0, 23.4
- COCCCCCC(=O)OC + C → CCC(=O)OC + CCCCOC: 2.4, -0.3, 0.2
- COCCCCCC(=O)OC + C → CCCCCOC + COC(C)=O: 2.5, -0.7, 0.5
- C=CC(N=C=O)C(C)(C)C + O → CC(C)(C)C(CCO)N=C=O: -9.7, 1.6, -1.2
- C=CC(N=C=O)C(C)(C)C + C → C=C + CC(N=C=O)C(C)(C)C: 4.3, 3.5, -2.6
- C=CC(N=C=O)C(C)(C)C + Br → CC(Br)C(N=C=O)C(C)(C)C: -17.0, -5.4, 4.0
- C=CC(N=C=O)C(C)(C)C + Cl → CC(Cl)C(N=C=O)C(C)(C)C: -15.6, -4.1, 3.0